**Vibrations, calculated (gas phase, harmonic)**

C/C(=C/c1ccc(F)cc1)CCO, C11H13FO:

Vibrational wavenumbers, cm⁻¹: 44, 73, 88, 107, 125, 175, 211, 254, 315, 322, 365, 390, 411, 425, 436, 460, 527, 575, 608, 645, 723, 773, 809, 832, 851, 866, 876, 900, 963, 970, 1003, 1006, 1035, 1064, 1087, 1093, 1117, 1181, 1184, 1217, 1228, 1268, 1276, 1315, 1334, 1348, 1385, 1401, 1419, 1427, 1443, 1482, 1494, 1501, 1524, 1552, 1635, 1656, 1704, 3020, 3026, 3031, 3084, 3108, 3118, 3125, 3131, 3182, 3203, 3216, 3216, 3804
Zero-point energy: 567 kJ/mol
Entropy at 298.15 K (vibrations below 60 cm^-1 counted as 60): 462.7 J/(mol K)
Rotational constants (GHz): 1.614, 0.411, 0.346

CC(C)c1cc2cccc(CO)c2[nH]1, C12H15NO:

Vibrational wavenumbers, cm⁻¹: 35, 80, 95, 120, 156, 206, 217, 242, 262, 275, 314, 329, 370, 412, 437, 483, 513, 519, 572, 586, 600, 644, 698, 740, 758, 780, 812, 877, 901, 905, 934, 967, 974, 978, 993, 1038, 1067, 1082, 1099, 1141, 1160, 1186, 1200, 1207, 1229, 1274, 1307, 1339, 1344, 1350, 1381, 1396, 1409, 1417, 1422, 1447, 1483, 1494, 1499, 1510, 1511, 1517, 1536, 1598, 1644, 1661, 3014, 3033, 3035, 3039, 3085, 3111, 3112, 3116, 3124, 3170, 3184, 3201, 3256, 3654, 3826
Zero-point energy: 650 kJ/mol
Entropy at 298.15 K (vibrations below 60 cm^-1 counted as 60): 469.8 J/(mol K)
Rotational constants (GHz): 1.130, 0.494, 0.359

N#Cc1cccc(Cc2ccccc2)c1O, C14H11NO:

Vibrational wavenumbers, cm⁻¹: 19, 36, 63, 104, 118, 184, 211, 242, 257, 333, 410, 413, 418, 455, 458, 490, 548, 554, 567, 573, 628, 629, 692, 713, 751, 778, 788, 830, 855, 861, 918, 932, 934, 956, 988, 992, 1006, 1020, 1050, 1100, 1101, 1172, 1185, 1199, 1209, 1228, 1236, 1245, 1272, 1311, 1334, 1363, 1370, 1373, 1479, 1488, 1493, 1516, 1535, 1633, 1639, 1655, 1657, 2266, 3042, 3079, 3171, 3171, 3187, 3192, 3196, 3205, 3208, 3219, 3768
Zero-point energy: 558 kJ/mol
Entropy at 298.15 K (vibrations below 60 cm^-1 counted as 60): 479.1 J/(mol K)
Rotational constants (GHz): 1.535, 0.261, 0.242